Calculated positions (Å) and forces (meV/Å, ±9), a distorted molecule. Atoms in the order of the SMILES, hydrogens last

CC(=O)O[C@@H]1CCC=C[C@@H]1[Si](C)(C)C

Energy above the relaxed shape: 513 meV

atom x y z Fx Fy Fz
C1 -1.093 -3.325 -0.158 -10 14 11
C2 -0.127 -2.437 -0.885 0 -7 -86
O3 0.359 -2.674 -1.961 -6 -17 8
O4 0.121 -1.323 -0.174 22 553 145
C5 1.047 -0.374 -0.770 203 924 -568
C6 2.466 -0.811 -0.450 -53 -10 46
C7 2.689 -0.872 1.057 97 47 -64
C8 2.208 0.382 1.725 -106 -95 -155
C9 1.354 1.230 1.146 -46 669 -1035
C10 0.764 1.088 -0.280 -2814 -5892 5582
Si11 -1.145 1.379 -0.152 499 268 -307
C12 -1.917 0.807 -1.755 -71 -20 10
C13 -1.310 3.238 -0.021 -137 14 43
C14 -1.986 0.599 1.320 172 -72 11
H15 -2.029 -2.793 0.006 13 -1 -6
H16 -1.273 -4.220 -0.743 9 8 3
H17 -0.689 -3.587 0.818 -1 -6 9
H18 0.878 -0.389 -1.845 48 -191 -50
H19 3.143 -0.076 -0.892 -8 -5 1
H20 2.668 -1.773 -0.920 9 -17 8
H21 2.172 -1.738 1.477 -10 5 17
H22 3.750 -1.018 1.266 -9 -8 5
H23 2.585 0.605 2.716 -114 -46 40
H24 1.080 2.136 1.674 20 2 104
H25 1.115 1.742 -0.900 2289 3833 -3728
H26 -2.968 1.100 -1.800 -13 -10 -10
H27 -1.869 -0.276 -1.870 0 -2 -6
H28 -1.415 1.255 -2.614 6 8 13
H29 -0.842 3.740 -0.869 8 -5 -16
H30 -2.361 3.531 0.000 -7 42 5
H31 -0.847 3.620 0.891 2 -7 -7
H32 -1.938 -0.488 1.273 -8 7 18
H33 -1.510 0.915 2.249 -6 -9 10
H34 -3.035 0.900 1.363 21 26 -49